# Bonds broken and formed, computed (isolated molecules, 298.15 K, bond dissociation enthalpies in kJ/mol, ±1.8 kJ/mol)

NCOCCO + [H][H] → COCCO + N: ΔH -50 kJ/mol
  broken: C-N in NCOCCO 368, H-H in [H][H] 435
  formed: C-H in COCCO 404, N-H in N 449

O=C(O)COCBr + C → CCC(=O)O + OCBr: ΔH -32 kJ/mol
  broken: C-O in O=C(O)COCBr 333, C-H in C 438
  formed: C-C in CCC(=O)O 363, O-H in OCBr 440